Computed acidities (gas phase, 298.15 K, from a machine-learned potential, ±0.6 kcal/mol)

CS(=O)(=O)C(N)C(=O)OCC(F)(F)F

| ion formed | atom | deprotonation enthalpy (kcal/mol) |
| --- | --- | --- |
| CS(=O)(=O)[C-](N)C(=O)OCC(F)(F)F | C | 338.8 |
| [CH2-]S(=O)(=O)C(N)C(=O)OCC(F)(F)F | C | 352.5 |

CS(=O)(=O)C(N)C(=O)OCC1CC1

| ion formed | atom | deprotonation enthalpy (kcal/mol) |
| --- | --- | --- |
| CS(=O)(=O)[C-](N)C(=O)OCC1CC1 | C | 347.0 |
| [CH2-]S(=O)(=O)C(N)C(=O)OCC1CC1 | C | 358.9 |

CS(=O)(=O)C(N)C(=O)OCCO

| ion formed | atom | deprotonation enthalpy (kcal/mol) |
| --- | --- | --- |
| CS(=O)(=O)[C-](N)C(=O)OCCO | C | 340.4 |
| [CH2-]S(=O)(=O)C(N)C(=O)OCCO | C | 350.2 |
| CS(=O)(=O)C(N)C(=O)OCC[O-] | O | 353.7 |

CS(=O)(=O)C(N)C(=O)OCCc1ccccc1

| ion formed | atom | deprotonation enthalpy (kcal/mol) |
| --- | --- | --- |
| CS(=O)(=O)[C-](N)C(=O)OCCc1ccccc1 | C | 344.5 |
| [CH2-]S(=O)(=O)C(N)C(=O)OCCc1ccccc1 | C | 355.6 |

CS(=O)(=O)C(N)C(=O)OCCl

| ion formed | atom | deprotonation enthalpy (kcal/mol) |
| --- | --- | --- |
| CS(=O)(=O)[C-](N)C(=O)OCCl | C | 338.9 |
| [CH2-]S(=O)(=O)C(N)C(=O)OCCl | C | 356.0 |

CS(=O)(=O)C(N)C(=O)OCS

| ion formed | atom | deprotonation enthalpy (kcal/mol) |
| --- | --- | --- |
| CS(=O)(=O)C(N)C(=O)OC[S-] | S | 332.8 |
| CS(=O)(=O)[C-](N)C(=O)OCS | C | 342.0 |
| [CH2-]S(=O)(=O)C(N)C(=O)OCS | C | 355.3 |